Heats of reaction (computed, gas phase, 298.15 K, ±3 kJ/mol)

{"reaction": "Nc1cc(S)cc(Cc2ccccc2)n1 + ClCl → Nc1cc(S)cc(Cc2ccccc2Cl)n1 + Cl", "delta_h_kj_per_mol": -124, "gibbs_energy_of_reaction_kj_per_mol": -119}
{"reaction": "Nc1cc(S)cc(Cc2ccccc2)n1 + O[N+](=O)[O-] → Nc1cc(S)c([N+](=O)[O-])c(Cc2ccccc2)n1 + O", "delta_h_kj_per_mol": -109, "gibbs_energy_of_reaction_kj_per_mol": -99}
{"reaction": "Nc1cc(S)cc(Cc2ccccc2)n1 + ClCl → Nc1cc(S)c(Cl)c(Cc2ccccc2)n1 + Cl", "delta_h_kj_per_mol": -118, "gibbs_energy_of_reaction_kj_per_mol": -114}
{"reaction": "Nc1cc(S)cc(Cc2ccccc2)n1 + O[N+](=O)[O-] → Nc1cc(S)cc(Cc2ccccc2[N+](=O)[O-])n1 + O", "delta_h_kj_per_mol": -123, "gibbs_energy_of_reaction_kj_per_mol": -113}
{"reaction": "Nc1ccc(C2NC(=O)C2C2CC2)cc1 + [H][H] → CCCC1C(=O)NC1c1ccc(N)cc1", "delta_h_kj_per_mol": -151, "gibbs_energy_of_reaction_kj_per_mol": -119}
{"reaction": "Nc1ccc(C2NC(=O)C2C2CC2)cc1 + O[N+](=O)[O-] → Nc1ccc(C2NC(=O)C2C2CC2)c([N+](=O)[O-])c1 + O", "delta_h_kj_per_mol": -122, "gibbs_energy_of_reaction_kj_per_mol": -112}
{"reaction": "Nc1ccc(C2NC(=O)C2C2CC2)cc1 + [H][H] → CC(C)C1C(=O)NC1c1ccc(N)cc1", "delta_h_kj_per_mol": -159, "gibbs_energy_of_reaction_kj_per_mol": -126}
{"reaction": "Nc1ccc(C2NC(=O)C2C2CC2)cc1 + ClCl → Nc1ccc(C2NC(=O)C2C2CC2)c(Cl)c1 + Cl", "delta_h_kj_per_mol": -125, "gibbs_energy_of_reaction_kj_per_mol": -121}
{"reaction": "CC(=O)NC1CCC(C#N)CC1 + C → C#N + CC(=O)NC1CCC(C)CC1", "delta_h_kj_per_mol": 41, "gibbs_energy_of_reaction_kj_per_mol": 38}
{"reaction": "CC(=O)NC1CCC(C#N)CC1 + O → CC(=O)NC1CCC(C(N)=O)CC1", "delta_h_kj_per_mol": -67, "gibbs_energy_of_reaction_kj_per_mol": -22}
{"reaction": "CC(=O)NC1CCC(C#N)CC1 + O → CC(=O)O + N#CC1CCC(N)CC1", "delta_h_kj_per_mol": 24, "gibbs_energy_of_reaction_kj_per_mol": 19}
{"reaction": "CC(=O)NC1CCC(C#N)CC1 + ClCl → N#CC1CCC(NC(=O)CCl)CC1 + Cl", "delta_h_kj_per_mol": -113, "gibbs_energy_of_reaction_kj_per_mol": -108}
{"reaction": "CC1CCC2CCOC12 + ClCl → CC1CCC2C(Cl)COC12 + Cl", "delta_h_kj_per_mol": -125, "gibbs_energy_of_reaction_kj_per_mol": -123}
{"reaction": "CC1CCC2CCOC12 + ClCl → CC1CCC2CC(Cl)OC12 + Cl", "delta_h_kj_per_mol": -149, "gibbs_energy_of_reaction_kj_per_mol": -147}
{"reaction": "C=CCNC=Cc1ccc(F)cc1 + BrBr → C=CCNC(Br)C(Br)c1ccc(F)cc1", "delta_h_kj_per_mol": -105, "gibbs_energy_of_reaction_kj_per_mol": -56}
{"reaction": "C=CCNC=Cc1ccc(F)cc1 + C → C=CCNC=C + Cc1ccc(F)cc1", "delta_h_kj_per_mol": 27, "gibbs_energy_of_reaction_kj_per_mol": 15}
{"reaction": "C=CCNC=Cc1ccc(F)cc1 + C=CC=C → Fc1ccc(C=CNCC2CC=CCC2)cc1", "delta_h_kj_per_mol": -168, "gibbs_energy_of_reaction_kj_per_mol": -103}
{"reaction": "C=CCNC=Cc1ccc(F)cc1 + O[N+](=O)[O-] → C=CCNC=Cc1ccc(F)cc1[N+](=O)[O-] + O", "delta_h_kj_per_mol": -114, "gibbs_energy_of_reaction_kj_per_mol": -108}
{"reaction": "CC(C)c1cccc(Cl)c1 + C → CC + CCc1cccc(Cl)c1", "delta_h_kj_per_mol": 16, "gibbs_energy_of_reaction_kj_per_mol": 11}
{"reaction": "CC(C)c1cccc(Cl)c1 + ClCl → CC(C)c1ccc(Cl)c(Cl)c1 + Cl", "delta_h_kj_per_mol": -114, "gibbs_energy_of_reaction_kj_per_mol": -112}
{"reaction": "CC(C)c1cccc(Cl)c1 + O[N+](=O)[O-] → CC(C)c1cc(Cl)cc([N+](=O)[O-])c1 + O", "delta_h_kj_per_mol": -124, "gibbs_energy_of_reaction_kj_per_mol": -118}
{"reaction": "CC(C)c1cccc(Cl)c1 + ClCl → CC(CCl)c1cccc(Cl)c1 + Cl", "delta_h_kj_per_mol": -119, "gibbs_energy_of_reaction_kj_per_mol": -117}
{"reaction": "CC1(CN)OCCO1 + C → CC1(C)OCCO1 + CN", "delta_h_kj_per_mol": 24, "gibbs_energy_of_reaction_kj_per_mol": 16}
{"reaction": "CC1(CN)OCCO1 + ClCl → NCC1(CCl)OCCO1 + Cl", "delta_h_kj_per_mol": -110, "gibbs_energy_of_reaction_kj_per_mol": -108}
{"reaction": "CC1(CN)OCCO1 + ClCl → CC1(CN)OCC(Cl)O1 + Cl", "delta_h_kj_per_mol": -141, "gibbs_energy_of_reaction_kj_per_mol": -137}
{"reaction": "C=CCC=CC(=O)Cc1ccccc1 + ClCl → C=CCC=CC(=O)Cc1cccc(Cl)c1 + Cl", "delta_h_kj_per_mol": -123, "gibbs_energy_of_reaction_kj_per_mol": -120}
{"reaction": "C=CCC=CC(=O)Cc1ccccc1 + CN → C=CCC=CC(Cc1ccccc1)=NC + O", "delta_h_kj_per_mol": -2, "gibbs_energy_of_reaction_kj_per_mol": 3}
{"reaction": "C=CCC=CC(=O)Cc1ccccc1 + BrBr → O=C(C=CCC(Br)CBr)Cc1ccccc1", "delta_h_kj_per_mol": -121, "gibbs_energy_of_reaction_kj_per_mol": -70}
{"reaction": "C=CCC=CC(=O)Cc1ccccc1 + [H][H] → C=CCC=CC(O)Cc1ccccc1", "delta_h_kj_per_mol": -54, "gibbs_energy_of_reaction_kj_per_mol": -17}
{"reaction": "O=C(O)C(=O)C(=O)OC(F)(F)F + O → O=C(O)C(O)(O)C(=O)OC(F)(F)F", "delta_h_kj_per_mol": -69, "gibbs_energy_of_reaction_kj_per_mol": -20}
{"reaction": "O=C(O)C(=O)C(=O)OC(F)(F)F + C → CC(=O)O + O=CC(=O)OC(F)(F)F", "delta_h_kj_per_mol": -17, "gibbs_energy_of_reaction_kj_per_mol": -29}
{"reaction": "O=C(O)C(=O)C(=O)OC(F)(F)F + O → O=C(O)C(=O)C(=O)O + OC(F)(F)F", "delta_h_kj_per_mol": -42, "gibbs_energy_of_reaction_kj_per_mol": -46}
{"reaction": "O=C(O)C(=O)C(=O)OC(F)(F)F → O=CC(=O)OC(F)(F)F + O=C=O", "delta_h_kj_per_mol": -55, "gibbs_energy_of_reaction_kj_per_mol": -100}
{"reaction": "Cc1ccc2nc(C(C)C)[nH]c2c1 + ClCl → Cc1cc2[nH]c(C(C)C)nc2cc1Cl + Cl", "delta_h_kj_per_mol": -125, "gibbs_energy_of_reaction_kj_per_mol": -120}
{"reaction": "Cc1ccc2nc(C(C)C)[nH]c2c1 + O[N+](=O)[O-] → Cc1cc2[nH]c(C(C)C)nc2cc1[N+](=O)[O-] + O", "delta_h_kj_per_mol": -122, "gibbs_energy_of_reaction_kj_per_mol": -113}
{"reaction": "Cc1ccc2nc(C(C)C)[nH]c2c1 + C → CC + CCc1nc2ccc(C)cc2[nH]1", "delta_h_kj_per_mol": 18, "gibbs_energy_of_reaction_kj_per_mol": 13}
{"reaction": "Cc1ccc2nc(C(C)C)[nH]c2c1 + O[N+](=O)[O-] → Cc1ccc2nc(C(C)C)[nH]c2c1[N+](=O)[O-] + O", "delta_h_kj_per_mol": -135, "gibbs_energy_of_reaction_kj_per_mol": -124}
{"reaction": "COc1c(F)coc1F + ClCl → COc1c(F)oc(Cl)c1F + Cl", "delta_h_kj_per_mol": -102, "gibbs_energy_of_reaction_kj_per_mol": -100}
{"reaction": "COc1c(F)coc1F + ClCl → Fc1coc(F)c1OCCl + Cl", "delta_h_kj_per_mol": -127, "gibbs_energy_of_reaction_kj_per_mol": -124}
{"reaction": "COc1c(F)coc1F + O[N+](=O)[O-] → COc1c(F)oc([N+](=O)[O-])c1F + O", "delta_h_kj_per_mol": -92, "gibbs_energy_of_reaction_kj_per_mol": -86}
{"reaction": "CC(C)(C)c1ccc(O)nn1 + C → CC(C)C + Cc1ccc(O)nn1", "delta_h_kj_per_mol": 15, "gibbs_energy_of_reaction_kj_per_mol": 4}
{"reaction": "CC(C)(C)c1ccc(O)nn1 + ClCl → CC(C)(C)c1cc(Cl)c(O)nn1 + Cl", "delta_h_kj_per_mol": -113, "gibbs_energy_of_reaction_kj_per_mol": -111}
{"reaction": "CC(C)(C)c1ccc(O)nn1 + ClCl → CC(C)(C)c1nnc(O)cc1Cl + Cl", "delta_h_kj_per_mol": -106, "gibbs_energy_of_reaction_kj_per_mol": -103}
{"reaction": "CC(C)(C)c1ccc(O)nn1 + C → CC + CC(C)c1ccc(O)nn1", "delta_h_kj_per_mol": 18, "gibbs_energy_of_reaction_kj_per_mol": 11}